## Vibrations, calculated (gas phase, harmonic)

### O=[N+]([O-])[C@H]1CCCC[C@@H]2CCCC[C@H]21, C11H19NO2

Vibrational wavenumbers, cm⁻¹: 63, 79, 112, 142, 164, 223, 247, 257, 302, 312, 337, 381, 397, 420, 453, 485, 516, 529, 592, 706, 773, 792, 821, 832, 845, 848, 885, 901, 911, 939, 978, 989, 997, 1003, 1048, 1077, 1092, 1105, 1118, 1121, 1133, 1134, 1198, 1208, 1221, 1248, 1258, 1278, 1295, 1301, 1332, 1334, 1335, 1343, 1360, 1372, 1382, 1384, 1390, 1394, 1397, 1403, 1406, 1409, 1419, 1487, 1490, 1492, 1494, 1497, 1502, 1506, 1507, 1605, 2991, 3012, 3015, 3018, 3019, 3020, 3022, 3024, 3030, 3058, 3062, 3069, 3069, 3077, 3078, 3082, 3089, 3094, 3112
Zero-point energy: 186.2 kcal/mol
Entropy at 298.15 K (vibrations below 60 cm^-1 counted as 60): 456.5 J/(mol K)
Rotational constants (GHz): 0.810, 0.671, 0.422

### O=[N+]([O-])[C@H]1CCCC[C@@H]2CCCC[C@@H]21, C11H19NO2

Vibrational wavenumbers, cm⁻¹: 30, 52, 128, 140, 160, 195, 249, 264, 298, 304, 355, 373, 379, 401, 472, 503, 508, 561, 632, 722, 736, 802, 809, 830, 848, 858, 876, 902, 927, 950, 968, 985, 990, 1001, 1042, 1067, 1087, 1104, 1115, 1128, 1131, 1149, 1170, 1200, 1228, 1245, 1264, 1275, 1296, 1300, 1314, 1333, 1340, 1356, 1369, 1370, 1382, 1388, 1390, 1393, 1394, 1404, 1410, 1416, 1422, 1485, 1492, 1492, 1496, 1496, 1501, 1506, 1508, 1606, 3011, 3014, 3020, 3021, 3022, 3024, 3026, 3028, 3041, 3049, 3063, 3069, 3070, 3070, 3078, 3079, 3084, 3091, 3104
Zero-point energy: 186.2 kcal/mol
Entropy at 298.15 K (vibrations below 60 cm^-1 counted as 60): 459.1 J/(mol K)
Rotational constants (GHz): 0.872, 0.621, 0.421

### O=[N+]([O-])[C@H]1CCCC[C@H]2CCCC[C@H]2C1, C12H21NO2

Vibrational wavenumbers, cm⁻¹: 18, 65, 93, 132, 160, 173, 221, 231, 255, 281, 324, 342, 353, 398, 402, 438, 465, 473, 531, 573, 640, 683, 718, 751, 802, 817, 841, 857, 870, 892, 904, 923, 929, 948, 970, 1007, 1028, 1040, 1053, 1056, 1090, 1104, 1113, 1134, 1146, 1159, 1168, 1203, 1217, 1244, 1258, 1275, 1288, 1291, 1302, 1305, 1327, 1342, 1352, 1369, 1372, 1379, 1382, 1388, 1390, 1393, 1398, 1405, 1409, 1413, 1432, 1486, 1487, 1490, 1493, 1494, 1498, 1501, 1508, 1521, 1604, 2986, 3009, 3014, 3015, 3019, 3020, 3026, 3037, 3041, 3049, 3056, 3058, 3061, 3065, 3070, 3076, 3081, 3082, 3087, 3104, 3124
Zero-point energy: 204.2 kcal/mol
Entropy at 298.15 K (vibrations below 60 cm^-1 counted as 60): 480.0 J/(mol K)
Rotational constants (GHz): 0.891, 0.433, 0.346